Reaction enthalpies from bond strengths (calculated, gas phase, 298.15 K, bond dissociation enthalpies in kJ/mol, ±3 kJ/mol)

NCCOC(=O)c1cccc(C=O)c1 + chloromethane, CCl → COC(=O)c1cccc(C=O)c1 + NCCCl
Broken: O-C in NCCOC(=O)c1cccc(C=O)c1 381.7, C-Cl in chloromethane, CCl 349.7
Formed: O-C in COC(=O)c1cccc(C=O)c1 370.1, C-Cl in NCCCl 359.6
ΔH = 731.4 - 729.7 = 1.7 kJ/mol